Vibrations, calculated (gas phase, harmonic)

C#CC[C@H](C=O)c1ccc(OC)cc1, C12H12O2:

Harmonic vibrations (cm^-1): 30, 42, 64, 83, 120, 125, 180, 214, 226, 258, 272, 331, 358, 396, 424, 448, 507, 552, 559, 643, 644, 651, 682, 711, 740, 822, 826, 846, 886, 946, 973, 980, 981, 1027, 1034, 1082, 1108, 1130, 1183, 1198, 1204, 1214, 1228, 1270, 1290, 1316, 1339, 1363, 1372, 1413, 1456, 1475, 1480, 1507, 1518, 1555, 1629, 1664, 1773, 2178, 2937, 3023, 3033, 3062, 3091, 3105, 3160, 3168, 3179, 3206, 3221, 3465
Zero-point energy: 5.652 eV
Entropy at 298.15 K (vibrations below 60 cm^-1 counted as 60): 489.6 J/(mol K)
Rotational constants (GHz): 1.181, 0.393, 0.330

C#CCC[C@H](C=O)C(=C)C, C9H12O:

Harmonic vibrations (cm^-1): 43, 52, 72, 102, 149, 186, 191, 232, 289, 322, 345, 409, 474, 529, 563, 643, 651, 683, 727, 740, 838, 878, 920, 928, 976, 1003, 1038, 1047, 1076, 1082, 1136, 1199, 1245, 1290, 1307, 1339, 1367, 1390, 1417, 1420, 1456, 1480, 1485, 1494, 1506, 1698, 1775, 2173, 2923, 3029, 3031, 3046, 3065, 3089, 3092, 3113, 3131, 3143, 3233, 3462
Zero-point energy: 5.004 eV
Entropy at 298.15 K (vibrations below 60 cm^-1 counted as 60): 442.9 J/(mol K)
Rotational constants (GHz): 1.643, 0.960, 0.786

C#CCC[C@H](C=O)C(=O)O, C7H8O3:

Harmonic vibrations (cm^-1): 40, 48, 74, 110, 174, 196, 247, 295, 334, 346, 449, 538, 556, 621, 644, 656, 670, 730, 786, 837, 906, 937, 1016, 1043, 1076, 1129, 1167, 1210, 1258, 1273, 1334, 1363, 1369, 1402, 1428, 1486, 1493, 1774, 1829, 2172, 2981, 3022, 3064, 3077, 3107, 3130, 3461, 3766
Zero-point energy: 3.758 eV
Entropy at 298.15 K (vibrations below 60 cm^-1 counted as 60): 426.9 J/(mol K)
Rotational constants (GHz): 1.798, 0.881, 0.759